Bonds broken and formed (computed, gas phase, 298.15 K, bond dissociation enthalpies in kJ/mol, machine-learned potential, ±2 kJ/mol):

CP(C)CC(=O)NCCCl + [H][H] → CNC(=O)CP(C)C + CCl
Broken: C-C in CP(C)CC(=O)NCCCl 350.4, H-H in [H][H] 435.4
Formed: C-H in CNC(=O)CP(C)C 391.2, C-H in CCl 414.8
ΔH = 785.8 - 806.0 = -20.2 kJ/mol

C=Cc1ccnc([N+](=O)[O-])c1 + S → O=[N+]([O-])c1cc(C=CS)ccn1 + [H][H]
Broken: C-H in C=Cc1ccnc([N+](=O)[O-])c1 465.4, S-H in S 380.5
Formed: C-S in O=[N+]([O-])c1cc(C=CS)ccn1 364.2, H-H in [H][H] 435.4
ΔH = 845.9 - 799.6 = 46.3 kJ/mol

CCOc1ncsc1F + ClCl → Fc1scnc1OCCCl + Cl
Broken: C-H in CCOc1ncsc1F 431.1, Cl-Cl in ClCl 242.0
Formed: C-Cl in Fc1scnc1OCCCl 355.0, H-Cl in Cl 431.1
ΔH = 673.1 - 786.1 = -113.0 kJ/mol